Relaxed molecules: calculated positions (Å); atoms in the order of the SMILES, hydrogens last

atom x y z
O1 1.096 -2.827 -0.551
C2 0.072 -2.191 -0.472
C3 -0.005 -0.907 0.308
O4 1.243 -0.660 0.919
C5 -0.417 0.244 -0.612
B6 -0.358 1.669 0.081
O7 -1.239 2.618 -0.342
O8 0.538 1.981 1.051
H9 -0.848 -2.512 -0.987
H10 -0.765 -1.040 1.087
H11 1.828 -1.380 0.643
H12 -1.418 0.064 -1.006
H13 0.261 0.259 -1.472
H14 -1.097 3.452 0.111
H15 1.111 1.229 1.245

Bonds of each atom but hydrogen, with their lengths:
O1: C2 1.208
C2: O1 1.208, C3 1.504, H9 1.102
C3: C2 1.504, O4 1.411, C5 1.530, H10 1.096
O4: C3 1.411, H11 0.968
C5: C3 1.530, B6 1.586, H12 1.091, H13 1.095
B6: C5 1.586, O7 1.362, O8 1.357
O7: B6 1.362, H14 0.960
O8: B6 1.357, H15 0.965

Double bond: O1=C2

SMILES: O=C[C@@H](O)CB(O)O

atom x y z
O1 0.068 0.938 2.012
C2 0.790 1.393 1.164
O3 1.312 2.631 1.220
C4 1.264 0.692 -0.076
N5 0.751 -0.332 -0.618
C6 -0.444 -0.966 -0.086
C7 -1.196 -1.628 -1.217
Cl8 -1.901 -0.401 -2.305
H9 0.984 3.036 2.033
H10 2.143 1.130 -0.539
H11 -1.096 -0.287 0.459
H12 -0.119 -1.742 0.611
H13 -0.535 -2.241 -1.820
H14 -2.021 -2.223 -0.838

Bonds of each atom but hydrogen, with their lengths:
O1: C2 1.203
C2: O1 1.203, O3 1.345, C4 1.501
O3: C2 1.345, H9 0.966
C4: C2 1.501, N5 1.267, H10 1.086
N5: C4 1.267, C6 1.454
C6: N5 1.454, C7 1.511, H11 1.088, H12 1.093
C7: C6 1.511, Cl8 1.785, H13 1.085, H14 1.085
Cl8: C7 1.785

Double bonds: O1=C2, C4=N5

SMILES: O=C(O)/C=N\CCCl